A distorted molecule: calculated positions (pm) and forces (nN, ±0.014); atoms in the order of the SMILES, hydrogens last

## O=C(O)C=C=CS

Energy above the relaxed shape: 596 zJ

Positions:
O1 206.6 -36.4 -212.5
C2 106.4 -15.7 -144.6
O3 -12.2 -33.8 -222.2
C4 96.3 17.7 -2.8
C5 10.0 38.5 67.1
C6 -124.3 38.3 111.7
S7 -208.7 -64.4 217.9
H8 -60.0 -10.5 -149.1
H9 204.5 49.3 42.4
H10 -190.9 151.5 112.4
H11 -121.0 -173.9 198.7

Forces:
O1 -1.170 1.388 4.255
C2 2.678 -3.677 -9.690
O3 5.251 0.241 1.388
C4 27.795 -2.002 -14.538
C5 -30.600 3.769 18.850
C6 2.572 7.693 -1.505
S7 1.704 -3.461 -0.154
H8 -7.069 1.248 3.463
H9 -3.146 -1.535 -2.181
H10 3.798 -5.382 -0.541
H11 -1.812 1.719 0.653